Bonds broken and formed, computed (gas phase, 298.15 K, bond dissociation enthalpies in kJ/mol, ±3 kJ/mol)

COC(=O)CNS(=O)(=O)c1cccc(C#N)c1 + ClCl → Cl + COC(=O)C(Cl)NS(=O)(=O)c1cccc(C#N)c1
Broken: H-C in COC(=O)CNS(=O)(=O)c1cccc(C#N)c1 366.1, Cl-Cl in ClCl 242.0
Formed: H-Cl in Cl 431.1, C-Cl in COC(=O)C(Cl)NS(=O)(=O)c1cccc(C#N)c1 281.4
ΔH = 608.1 - 712.5 = -104.4 kJ/mol